**Tautomers (computed, gas phase, 298.15 K, ±0.8 kcal/mol)**

| tautomer A | tautomer B | ΔH (A to B) (kcal/mol) | ΔG (A to B) (kcal/mol) | B at equilibrium (%) |
| --- | --- | --- | --- | --- |
| O=C(Nc1ccccc1)NC1CCCCC1C(=O)O | OC(=NC1CCCCC1=C(O)O)Nc1ccccc1 | 40.2 | 40.2 | <1 |
| O=C(Nc1ccccc1)NC1CCCCC1C(=O)O | O=C(O)C1CCCCC1NC(O)=Nc1ccccc1 | 13.5 | 13.9 | <1 |
| O=C(Nc1ccccc1)NC1CCCCC1C(=O)O | OC(=Nc1ccccc1)NC1CCCCC1=C(O)O | 41.8 | 42.2 | <1 |
| O=C(Nc1ccccc1)NC1CCCCC1C(=O)O | O=C(Nc1ccccc1)NC1CCCCC1=C(O)O | 19.1 | 19.4 | <1 |